Conformers (calculated, gas phase, atoms numbered as in the SMILES, hydrogens last, ±0.4 kJ/mol):

**CN1CC[C@@H](C(F)(F)F)CC1=O**

conformer: shape, ΔE (kJ/mol)
1: C4-C5-C6-F7 180°, 0.0
2: C4-C5-C6-F7 -179°, 10.4
3: C4-C5-C6-F7 66°, 13.9

**CN1CC[C@@H](CO)CC1=O**

1: C4-C5-C6-O7 -62°; C5-C6-O7-H21 -178°, 0.0
2: C4-C5-C6-O7 -61°; C5-C6-O7-H21 -71°, 1.2
3: C4-C5-C6-O7 59°; C5-C6-O7-H21 80°, 3.0
4: C4-C5-C6-O7 -178°; C5-C6-O7-H21 -179°, 3.1
5: C4-C5-C6-O7 -53°; C5-C6-O7-H21 -69°, 3.5

**CN1CC[C@@H](N(C)C)CC1=O**

1: C4-C5-N6-C7 176°, 0.0
2: C4-C5-N6-C7 -74°, 2.5
3: C4-C5-N6-C7 76°, 10.3
4: C4-C5-N6-C7 -159°, 12.5

**CN1CC[C@@H](O)CC1=O**

1: C4-C5-O6-H18 173°, 0.0
2: C4-C5-O6-H18 176°, 2.1
3: C4-C5-O6-H18 -64°, 3.5
4: C4-C5-O6-H18 81°, 5.5
5: C4-C5-O6-H18 -173°, 14.4

**CN1CCCCC1=O**

1: differs in other angles, 0.0
2: differs in other angles, 11.8

**COC(=O)[C@@H]1CCN(Br)C(=O)C1**

1: C1-O2-C3-O4 1°; O2-C3-C5-C6 -169°, 0.0
2: C1-O2-C3-O4 -1°; O2-C3-C5-C6 -82°, 0.8
3: C1-O2-C3-O4 1°; O2-C3-C5-C6 168°, 1.1
4: C1-O2-C3-O4 0°; O2-C3-C5-C6 59°, 3.5
5: C1-O2-C3-O4 -1°; O2-C3-C5-C6 12°, 5.1